**Tautomers (calculated, gas phase, 298.15 K, ±0.02 to 0.04 eV)**

| tautomer A | tautomer B | ΔH (A to B) (eV) | ΔG (A to B) (eV) |
| --- | --- | --- | --- |
| CC(c1cnccn1)C1CCCCOC1Nc1cnccn1 | CC(c1cnccn1)C1CCCCOC1N=c1cncc[nH]1 | 0.593 | 0.566 |
| CC(c1cnccn1)C1CCCCOC1Nc1cnccn1 | CC(=C1C=NC=CN1)C1CCCCOC1N=c1cncc[nH]1 | 1.429 | 1.374 |
| CC(c1cnccn1)C1CCCCOC1Nc1cnccn1 | CC(=C1C=NC=CN1)C1CCCCOC1Nc1cnccn1 | 1.001 | 0.917 |
| NC(=O)CNS(=O)(=O)c1cccc(C(N)=O)c1 | N=C(O)c1cccc(S(=O)(=O)NCC(N)=O)c1 | 0.597 | 0.572 |
| NC(=O)CNS(=O)(=O)c1cccc(C(N)=O)c1 | N=C(O)c1cccc(S(=O)(=O)NC=C(N)O)c1 | 1.413 | 1.412 |
| NC(=O)CNS(=O)(=O)c1cccc(C(N)=O)c1 | NC(=O)c1cccc(S(=O)(=O)NC=C(N)O)c1 | 0.893 | 0.904 |
| NC(=O)CNS(=O)(=O)c1cccc(C(N)=O)c1 | N=C(O)CNS(=O)(=O)c1cccc(C(=N)O)c1 | 1.186 | 1.233 |
| C=CCNC(=O)C(N)CN | C=CCNC(O)C(N)C=N | 1.153 | 1.147 |
| C=CCNC(=O)C(N)CN | C=CCNC(O)C(N)=CN | 1.104 | 1.092 |
| C=CCNC(=O)C(N)CN | C=CCNC(O)C(=N)CN | 0.946 | 0.946 |
| C=CCNC(=O)C(N)CN | C=CCN=C(O)C(N)CN | 0.617 | 0.619 |